Computed geometry (gas phase, Å, at the energy minimum)

23
C8H11BO3
H 1.6932 0.0098 0.2960
C 2.8641 0.4657 -1.9480
C -2.1328 -1.6912 3.1258
H -0.7196 -0.4295 3.9979
H -1.4642 1.5104 1.2495
H -0.9232 1.2590 -1.8805
B 0.6044 0.9075 -2.9933
C 0.9355 0.0611 -0.4898
H 3.5292 0.2035 -1.1331
H 0.1786 -1.0636 1.6590
H 3.3151 0.7097 -2.8994
C -1.3668 -0.4427 3.1187
C -2.7454 -2.7287 3.1082
C 1.5345 0.4821 -1.7994
C -0.5470 -0.2914 1.8670
H -2.0517 0.4004 3.2187
H 0.4621 -0.9223 -0.5792
O 1.1365 0.9520 -4.2460
O -0.7037 1.2377 -2.8178
C -0.7291 0.7433 1.0467
H 0.4906 1.2595 -4.8853
O -0.0703 1.0073 -0.1128
H -3.2901 -3.6397 3.0971

Structure: C#CC/C=C/OCC(=C)B(O)O

23
C8H11BO3
C 0.5405 -1.6759 -2.6314
C -0.3382 -1.7611 -0.3362
H -1.2170 0.7853 -0.1017
H 0.3354 -2.6173 -0.2464
H -0.0330 0.0552 3.2591
H -1.6077 1.4517 -3.3279
C -0.2122 -1.1052 -1.6831
B -0.9831 0.2361 -1.9694
C -1.0490 2.6820 1.7669
H 1.9020 -0.8590 0.1471
H 2.6083 0.6281 1.9451
O -1.1626 0.6036 -3.2698
C 1.5719 0.3372 1.8754
H -1.6892 3.3902 1.3026
O -1.4790 1.0400 -0.9934
H 1.0967 1.3166 3.7205
C -0.3183 1.8740 2.2831
H 1.0916 -2.5918 -2.4486
C 1.2083 -0.4721 0.8829
H 0.6104 -1.2421 -3.6193
H -1.3573 -2.1057 -0.1676
O -0.0947 -0.8438 0.7393
C 0.5764 0.8741 2.8728

Structure: C#CC/C=C\OCC(=C)B(O)O